Computed bond lengths and angles of O=C(O)c1cccc2nc3cnnnc3cc12 (gas phase, atoms numbered as in the SMILES, hydrogens last)

bond,length (Å)
O1=C2,1.206
C2-O3,1.349
C2-C4,1.488
C4:C5,1.371
C5:C6,1.418
C6:C7,1.360
C7:C8,1.426
C8:N9,1.343
N9:C10,1.332
C10:C11,1.424
C11:N12,1.299
N12:N13,1.397
N13:N14,1.273
N14:C15,1.384
C15:C16,1.389
C16:C17,1.398
C17:C4,1.442
C17:C8,1.439
C15:C10,1.401

angle,value (degrees)
O1-C2-O3,121.4
O1-C2-C4,126.2
O3-C2-C4,112.4
C2-C4-C5,118.7
C2-C4-C17,121.4
C5-C4-C17,119.9
C4-C5-C6,121.7
C5-C6-C7,120.3
C6-C7-C8,120.5
C7-C8-N9,116.2
C7-C8-C17,119.8
N9-C8-C17,124.0
C8-N9-C10,116.6
N9-C10-C11,121.3